Conformers, computed (gas phase, atoms numbered as in the SMILES, hydrogens last, from a machine-learned potential, ±0.1 kcal/mol)

C=C(/C=N\OC(=O)OCC)Sc1nnn[nH]1:

{"conformer": "1", "shape": "C1-C2-C3-N4 -40°; C3-N4-O5-C6 -87°; N4-O5-C6-O7 11°; O5-C6-O8-C9 -176°; C6-O8-C9-C10 83°; hydrogen bond N16-H···O7 1.79 Å", "energy_above_the_lowest_kcal_per_mol": 0.00}
{"conformer": "2", "shape": "C1-C2-C3-N4 -120°; C3-N4-O5-C6 -126°; N4-O5-C6-O7 18°; O5-C6-O8-C9 -175°; C6-O8-C9-C10 180°; hydrogen bond N16-H···O7 1.85 Å", "energy_above_the_lowest_kcal_per_mol": 0.47}
{"conformer": "3", "shape": "C1-C2-C3-N4 -127°; C3-N4-O5-C6 -174°; N4-O5-C6-O7 -2°; O5-C6-O8-C9 179°; C6-O8-C9-C10 177°", "energy_above_the_lowest_kcal_per_mol": 1.28}
{"conformer": "4", "shape": "C1-C2-C3-N4 -162°; C3-N4-O5-C6 -170°; N4-O5-C6-O7 166°; O5-C6-O8-C9 179°; C6-O8-C9-C10 -177°; hydrogen bond N16-H···O7 2.04 Å", "energy_above_the_lowest_kcal_per_mol": 1.61}

C=C(/C=N/c1cnns1)c1cn[nH]c1NO:

{"conformer": "1", "shape": "C1-C2-C3-N4 179°; C3-N4-C5-C6 -46°; C1-C2-C10-C11 -30°; N13-C14-N15-O16 -19°; C14-N15-O16-H24 127°; hydrogen bond N15-H···N4 2.05 Å", "energy_above_the_lowest_kcal_per_mol": 0.00}
{"conformer": "2", "shape": "C1-C2-C3-N4 -180°; C3-N4-C5-C6 48°; C1-C2-C10-C11 -155°; N13-C14-N15-O16 -25°; C14-N15-O16-H24 129°", "energy_above_the_lowest_kcal_per_mol": 2.76}
{"conformer": "3", "shape": "C1-C2-C3-N4 -179°; C3-N4-C5-C6 -47°; C1-C2-C10-C11 -152°; N13-C14-N15-O16 -27°; C14-N15-O16-H24 130°", "energy_above_the_lowest_kcal_per_mol": 2.90}
{"conformer": "4", "shape": "C1-C2-C3-N4 -177°; C3-N4-C5-C6 48°; C1-C2-C10-C11 -28°; N13-C14-N15-O16 -31°; C14-N15-O16-H24 -66°; hydrogen bond N15-H···N4 2.01 Å", "energy_above_the_lowest_kcal_per_mol": 3.07}

C=C(/C=N\c1cnns1)c1cn[nH]c1NO:

{"conformer": "1", "shape": "C1-C2-C3-N4 147°; C3-N4-C5-C6 -54°; C1-C2-C10-C11 -37°; N13-C14-N15-O16 -21°; C14-N15-O16-H24 127°", "energy_above_the_lowest_kcal_per_mol": 0.00}
{"conformer": "2", "shape": "C1-C2-C3-N4 133°; C3-N4-C5-C6 -62°; C1-C2-C10-C11 145°; N13-C14-N15-O16 24°; C14-N15-O16-H24 -129°", "energy_above_the_lowest_kcal_per_mol": 0.22}
{"conformer": "3", "shape": "C1-C2-C3-N4 50°; C3-N4-C5-C6 -125°; C1-C2-C10-C11 -158°; N13-C14-N15-O16 -25°; C14-N15-O16-H24 130°", "energy_above_the_lowest_kcal_per_mol": 0.89}
{"conformer": "4", "shape": "C1-C2-C3-N4 -63°; C3-N4-C5-C6 -66°; C1-C2-C10-C11 -157°; N13-C14-N15-O16 -26°; C14-N15-O16-H24 131°", "energy_above_the_lowest_kcal_per_mol": 1.49}
{"conformer": "5", "shape": "C1-C2-C3-N4 62°; C3-N4-C5-C6 -130°; C1-C2-C10-C11 30°; N13-C14-N15-O16 21°; C14-N15-O16-H24 -127°", "energy_above_the_lowest_kcal_per_mol": 1.83}

C=C(C=O)/C(=N\O)c1nc[nH]n1:

{"conformer": "1", "shape": "C1-C2-C3-O4 -174°; C1-C2-C5-N6 64°; C5-N6-O7-H16 177°; C2-C5-C8-N9 -169°", "energy_above_the_lowest_kcal_per_mol": 0.00}
{"conformer": "2", "shape": "C1-C2-C3-O4 -173°; C1-C2-C5-N6 -111°; C5-N6-O7-H16 -177°; C2-C5-C8-N9 -179°", "energy_above_the_lowest_kcal_per_mol": 0.27}
{"conformer": "3", "shape": "C1-C2-C3-O4 -8°; C1-C2-C5-N6 -51°; C5-N6-O7-H16 -177°; C2-C5-C8-N9 175°", "energy_above_the_lowest_kcal_per_mol": 1.18}
{"conformer": "4", "shape": "C1-C2-C3-O4 2°; C1-C2-C5-N6 88°; C5-N6-O7-H16 179°; C2-C5-C8-N9 173°", "energy_above_the_lowest_kcal_per_mol": 2.10}

18
C=C(C=O)/C(=N\O)c1nc[nH]n1 conformer 1, 0.00 kcal/mol
C 1.972 1.503 -0.473
C 1.302 0.348 -0.427
C 2.038 -0.888 -0.085
O 1.561 -1.996 -0.120
C -0.147 0.235 -0.722
N -0.697 0.483 -1.853
O 0.233 0.879 -2.811
C -1.032 -0.205 0.359
N -2.338 -0.566 0.204
C -2.692 -0.883 1.428
N -1.658 -0.718 2.272
N -0.575 -0.280 1.602
H 1.494 2.432 -0.744
H 3.029 1.523 -0.240
H 3.093 -0.723 0.196
H -0.318 0.971 -3.592
H -3.661 -1.230 1.744
H -1.604 -0.885 3.260

18
C=C(C=O)/C(=N\O)c1nc[nH]n1 conformer 2, 0.27 kcal/mol
C -0.123 2.086 -0.904
C 0.308 0.837 -1.097
C 0.347 0.304 -2.477
O 0.600 -0.841 -2.760
C 0.729 -0.056 0.010
N 1.944 -0.418 0.199
O 2.788 0.169 -0.737
C -0.277 -0.590 0.929
N -0.001 -1.396 1.995
C -1.193 -1.626 2.496
N -2.133 -0.991 1.775
N -1.564 -0.314 0.758
H -0.205 2.518 0.082
H -0.409 2.697 -1.750
H 0.100 1.050 -3.254
H 3.637 -0.224 -0.519
H -1.417 -2.229 3.358
H -3.129 -0.973 1.895

18
C=C(C=O)/C(=N\O)c1nc[nH]n1 conformer 3, 1.18 kcal/mol
C -1.734 -0.955 -1.670
C -1.070 -0.783 -0.523
C -1.811 -0.890 0.769
O -3.014 -0.979 0.839
C 0.384 -0.507 -0.461
N 1.319 -1.166 -1.047
O 0.832 -2.228 -1.801
C 0.827 0.631 0.354
N 2.125 0.967 0.604
C 2.003 2.039 1.353
N 0.704 2.330 1.546
N -0.072 1.434 0.907
H -1.237 -0.908 -2.626
H -2.798 -1.144 -1.636
H -1.190 -0.913 1.677
H 1.644 -2.632 -2.115
H 2.806 2.623 1.767
H 0.285 3.081 2.063

18
C=C(C=O)/C(=N\O)c1nc[nH]n1 conformer 4, 2.10 kcal/mol
C -0.108 -1.761 -1.653
C -0.480 -0.560 -1.209
C -1.874 -0.079 -1.426
O -2.735 -0.739 -1.958
C 0.446 0.356 -0.497
N 1.207 1.213 -1.073
O 1.078 1.151 -2.458
C 0.455 0.340 0.968
N 1.332 1.024 1.758
C 0.926 0.715 2.968
N -0.138 -0.106 2.908
N -0.457 -0.364 1.625
H 0.897 -2.130 -1.513
H -0.828 -2.382 -2.169
H -2.083 0.943 -1.069
H 1.675 1.847 -2.745
H 1.360 1.052 3.893
H -0.671 -0.519 3.652